Calculated forces (±0.00018 hartree/bohr), one bond to hydrogen stretched or pressed. Atoms in the order of the SMILES, hydrogens last

molecule	bond	relaxed length (bohr)	length (bohr)	force on H, away from its neighbour (hartree/bohr)	energy above the relaxed shape (hartree)
CCCCCP(=O)(O)O	C3–H16	2.067	2.482	-0.0735	0.0187